Electron affinities of radicals, computed (gas phase, 298.15 K, ±0.02 eV):

radical	anion	electron affinity (eV)
CC(C)(CN)CC[O]	CC(C)(CN)CC[O-]	2.243
CC(C)(C[NH])CCl	CC(C)(C[NH-])CCl	1.114